**Enthalpies of isomers (computed, gas phase, 298.15 K, ±0.011 eV)**

**C12H17N3O2S2**

{"isomer": "O=S(=O)(Nc1cncnc1)[C@H]1CCC[C@H]2SCC[C@@H]21", "enthalpy_above_the_lowest_of_these_ev": 0.000}
{"isomer": "O=S(=O)(Nc1cncnc1)[C@H]1CCC[C@H]2SCC[C@H]21", "enthalpy_above_the_lowest_of_these_ev": 0.017}
{"isomer": "O=S(=O)(Nc1cncnc1)[C@H]1CCC[C@@H]2SCC[C@H]12", "enthalpy_above_the_lowest_of_these_ev": 0.047}
{"isomer": "O=S(=O)(Nc1cncnc1)[C@H]1CCC[C@@H]2SCC[C@@H]12", "enthalpy_above_the_lowest_of_these_ev": 0.119}

**C8H13FN2OS**

{"isomer": "CC(C)[C@H](O)[C@](F)(S)c1cc[nH]n1", "enthalpy_above_the_lowest_of_these_ev": 0.000}
{"isomer": "CC(C)[C@H](O)[C@@](F)(S)c1cc[nH]n1", "enthalpy_above_the_lowest_of_these_ev": 0.013}